Conformers (calculated, gas phase, atoms numbered as in the SMILES, hydrogens last, from a machine-learned potential, ±0.004 eV):

C[C@]1(C#N)CNC[C@H](C(=O)O)[C@@H](O)[C@H]1C=O

conformer: shape | ΔE (eV)
1: C7-C8-C9-O10 151°; C8-C9-O11-H26 -2°; C8-C12-O13-H28 -159°; C12-C14-C15-O16 5°; hydrogen bond O11-H···N6 1.80 Å | 0.000
2: C7-C8-C9-O10 26°; C8-C9-O11-H26 -176°; C8-C12-O13-H28 -160°; C12-C14-C15-O16 5° | 0.019
3: C7-C8-C9-O10 -64°; C8-C9-O11-H26 180°; C8-C12-O13-H28 68°; C12-C14-C15-O16 -40°; hydrogen bond O13-H···O16 2.15 Å | 0.022
4: C7-C8-C9-O10 -109°; C8-C9-O11-H26 -177°; C8-C12-O13-H28 -169°; C12-C14-C15-O16 27° | 0.121
5: C7-C8-C9-O10 150°; C8-C9-O11-H26 -3°; C8-C12-O13-H28 -77°; C12-C14-C15-O16 -142°; hydrogen bond O11-H···N6 1.83 Å | 0.134

C[C@]1(C(=O)Cc2cnn[nH]2)CC[C@H](C#C[C@@H]2CCCC[C@H]2C=O)S1

1: C1-C2-C3-O4 -4°; C2-C3-C5-C6 121°; C3-C5-C6-C7 -134°; C20-C21-C22-O23 -110°; C15 on C16 equatorial; C22 on C21 equatorial | 0.000
2: C1-C2-C3-O4 -4°; C2-C3-C5-C6 128°; C3-C5-C6-C7 -136°; C20-C21-C22-O23 2°; C15 on C16 equatorial; C22 on C21 equatorial; hydrogen bond N10-H···O4 2.28 Å | 0.003
3: C1-C2-C3-O4 -5°; C2-C3-C5-C6 122°; C3-C5-C6-C7 -135°; C20-C21-C22-O23 -1°; C15 on C16 equatorial; C22 on C21 equatorial | 0.010
4: C1-C2-C3-O4 -117°; C2-C3-C5-C6 -118°; C3-C5-C6-C7 134°; C20-C21-C22-O23 107°; C15 on C16 equatorial; C22 on C21 equatorial | 0.030
5: C1-C2-C3-O4 -116°; C2-C3-C5-C6 -124°; C3-C5-C6-C7 133°; C20-C21-C22-O23 -102°; C15 on C16 equatorial; C22 on C21 equatorial | 0.033

O[C@H]1Cc2c(coc2/C(=N/c2nnco2)OC(F)(F)F)C[C@@H](F)N1

1: H25-O1-C2-C3 -169°; O7-C8-C9-N10 -168°; C9-N10-C11-N12 -18°; C8-C9-O16-C17 90°; C9-O16-C17-F18 169° | 0.000
2: H25-O1-C2-C3 -169°; O7-C8-C9-N10 173°; C9-N10-C11-N12 22°; C8-C9-O16-C17 -93°; C9-O16-C17-F18 -170° | 0.007
3: H25-O1-C2-C3 -169°; O7-C8-C9-N10 -16°; C9-N10-C11-N12 8°; C8-C9-O16-C17 -90°; C9-O16-C17-F18 -167° | 0.035
4: H25-O1-C2-C3 -169°; O7-C8-C9-N10 -164°; C9-N10-C11-N12 -26°; C8-C9-O16-C17 57°; C9-O16-C17-F18 131° | 0.037
5: H25-O1-C2-C3 -170°; O7-C8-C9-N10 168°; C9-N10-C11-N12 145°; C8-C9-O16-C17 -66°; C9-O16-C17-F18 111° | 0.057

O[C@H]1Cc2c(coc2/C(=N\c2nnco2)OC(F)(F)F)C[C@@H](F)N1

1: H25-O1-C2-C3 -168°; O7-C8-C9-N10 -146°; C9-N10-C11-N12 43°; C8-C9-O16-C17 -172°; C9-O16-C17-F18 -67° | 0.000
2: H25-O1-C2-C3 -170°; O7-C8-C9-N10 21°; C9-N10-C11-N12 60°; C8-C9-O16-C17 -172°; C9-O16-C17-F18 175° | 0.013
3: H25-O1-C2-C3 -169°; O7-C8-C9-N10 -32°; C9-N10-C11-N12 -48°; C8-C9-O16-C17 171°; C9-O16-C17-F18 -175° | 0.022
4: H25-O1-C2-C3 179°; O7-C8-C9-N10 -22°; C9-N10-C11-N12 -57°; C8-C9-O16-C17 171°; C9-O16-C17-F18 -174° | 0.077

CC(=O)Nc1cncc(C)c1

1: C1-C2-N4-C5 178°; C2-N4-C5-C6 -176° | 0.000
2: C1-C2-N4-C5 -177°; C2-N4-C5-C6 -2° | 0.071
3: C1-C2-N4-C5 2°; C2-N4-C5-C6 136° | 0.140
4: C1-C2-N4-C5 0°; C2-N4-C5-C6 1° | 0.205

C=CC[C@](O)(C#N)C=O

1: C1-C2-C3-C4 -119°; C2-C3-C4-O5 -64°; C3-C4-O5-H15 131°; C3-C4-C8-O9 -125°; hydrogen bond O5-H···O9 2.03 Å | 0.000
2: C1-C2-C3-C4 117°; C2-C3-C4-O5 174°; C3-C4-O5-H15 128°; C3-C4-C8-O9 -120°; hydrogen bond O5-H···O9 2.02 Å | 0.009
3: C1-C2-C3-C4 117°; C2-C3-C4-O5 59°; C3-C4-O5-H15 126°; C3-C4-C8-O9 -120°; hydrogen bond O5-H···O9 2.03 Å | 0.023
4: C1-C2-C3-C4 -118°; C2-C3-C4-O5 62°; C3-C4-O5-H15 126°; C3-C4-C8-O9 -121°; hydrogen bond O5-H···O9 2.03 Å | 0.041
5: C1-C2-C3-C4 -99°; C2-C3-C4-O5 -180°; C3-C4-O5-H15 125°; C3-C4-C8-O9 -118°; hydrogen bond O5-H···O9 2.02 Å | 0.053